# Effects of one substituent, calculated (isolated molecules, 298.15 K, ±2 kJ/mol)

## Bond dissociation enthalpy

| substituent | molecule | product | bond dissociation enthalpy (kJ/mol) |
| --- | --- | --- | --- |
| cyano | CSCOC(=S)CC#N | CS[CH]OC(=S)CC#N + [H] | 394 |
| H | CSCOC(C)=S | CS[CH]OC(C)=S + [H] | 394 |
| cyclobutyl | CSCOC(=S)CC1CCC1 | CS[CH]OC(=S)CC1CCC1 + [H] | 395 |
| 2-oxopropyl | CSCOC(=S)CCC(C)=O | CS[CH]OC(=S)CCC(C)=O + [H] | 395 |
| 2-thienyl | CSCOC(=S)Cc1cccs1 | CS[CH]OC(=S)Cc1cccs1 + [H] | 396 |
| dihydroxyboryl | CSCOC(=S)CB(O)O | CS[CH]OC(=S)CB(O)O + [H] | 396 |
| 4-fluorophenyl | CSCOC(=S)Cc1ccc(F)cc1 | CS[CH]OC(=S)Cc1ccc(F)cc1 + [H] | 399 |

## Proton affinity

| substituent | molecule | product | proton affinity (kJ/mol) |
| --- | --- | --- | --- |
| cyano | COCCC(=O)OCC#N | COCCC(=[OH+])OCC#N | 850 |
| bromo | COCCC(=O)OCBr | COCCC(=[OH+])OCBr | 863 |
| 4-(trifluoromethyl)phenyl | COCCC(=O)OCc1ccc(C(F)(F)F)cc1 | COCCC(=[OH+])OCc1ccc(C(F)(F)F)cc1 | 885 |
| dihydroxyboryl | COCCC(=O)OCB(O)O | COCCC(=[OH+])OCB(O)O | 886 |
| H | COCCC(=O)OC | COCCC(=[OH+])OC | 887 |
| dimethylphosphino | COCCC(=O)OCP(C)C | COCCC(=[OH+])OCP(C)C | 894 |
| isopropenyl | C=C(C)COC(=O)CCOC | C=C(C)COC(=[OH+])CCOC | 898 |
| 4-aminophenyl | COCCC(=O)OCc1ccc(N)cc1 | COCCC(=[OH+])OCc1ccc(N)cc1 | 918 |